Conformers, calculated (isolated molecules, atoms numbered as in the SMILES, hydrogens last, ±0.004 eV)

**NC(=O)[C@H]1NC[C@@H]2CCCC[C@H]2S1**

conformer	shape	relative energy (eV)
1	H14-N1-C2-O3 -179°; N1-C2-C4-N5 25°; C2 on C4 equatorial; C8 on C7 equatorial; C11 on C12 equatorial; C6 on C7 equatorial; S13 on C12 equatorial	0.000
2	H14-N1-C2-O3 -12°; N1-C2-C4-N5 164°; C2 on C4 equatorial; C8 on C7 equatorial; C11 on C12 equatorial; C6 on C7 equatorial; S13 on C12 equatorial	0.010
3	H14-N1-C2-O3 -177°; N1-C2-C4-N5 -160°; C2 on C4 equatorial; C8 on C7 equatorial; C11 on C12 equatorial; C6 on C7 equatorial; S13 on C12 equatorial	0.063
4	H14-N1-C2-O3 10°; N1-C2-C4-N5 -30°; C2 on C4 equatorial; C8 on C7 equatorial; C11 on C12 equatorial; C6 on C7 equatorial; S13 on C12 equatorial	0.088

**C=C/C=C(\C(=O)CF)c1ccc(Cl)cc1**

conformer	shape	relative energy (eV)
1	C1-C2-C3-C4 180°; C3-C4-C5-O6 45°; C4-C5-C7-F8 24°; C3-C4-C9-C10 -138°	0.000
2	C1-C2-C3-C4 -179°; C3-C4-C5-O6 -100°; C4-C5-C7-F8 179°; C3-C4-C9-C10 148°	0.050

**COC/C(=N/O)[C@]1(OC(F)(F)F)S[C@@H](Cl)C[C@H](Br)S1**

conformer	shape	relative energy (eV)
1	C1-O2-C3-C4 78°; O2-C3-C4-N5 -109°; C4-N5-O6-H25 178°; C3-C4-C7-O8 -146°; C4-C7-O8-C9 71°	0.000
2	C1-O2-C3-C4 -80°; O2-C3-C4-N5 -1°; C4-N5-O6-H25 179°; C3-C4-C7-O8 -144°; C4-C7-O8-C9 66°; C4 on C7 equatorial; O8 on C7 axial; Cl15 on C14 axial; Br18 on C17 equatorial	0.011
3	C1-O2-C3-C4 80°; O2-C3-C4-N5 -116°; C4-N5-O6-H25 177°; C3-C4-C7-O8 -145°; C4-C7-O8-C9 68°	0.017
4	C1-O2-C3-C4 76°; O2-C3-C4-N5 -106°; C4-N5-O6-H25 179°; C3-C4-C7-O8 17°; C4-C7-O8-C9 82°	0.036
5	C1-O2-C3-C4 -74°; O2-C3-C4-N5 109°; C4-N5-O6-H25 -178°; C3-C4-C7-O8 -11°; C4-C7-O8-C9 -85°	0.036

**COC/C(=N/O)[C@@]1(OC(F)(F)F)S[C@@H](Br)C[C@@H](Cl)S1**

conformer	shape	relative energy (eV)
1	C1-O2-C3-C4 75°; O2-C3-C4-N5 -110°; C4-N5-O6-H25 179°; C3-C4-C7-O8 -153°; C4-C7-O8-C9 67°; C4 on C7 equatorial; O8 on C7 axial; Br15 on C14 equatorial; Cl18 on C17 equatorial	0.000
2	C1-O2-C3-C4 -73°; O2-C3-C4-N5 112°; C4-N5-O6-H25 180°; C3-C4-C7-O8 -143°; C4-C7-O8-C9 65°; C4 on C7 equatorial; O8 on C7 axial; Br15 on C14 equatorial; Cl18 on C17 equatorial	0.037
3	C1-O2-C3-C4 74°; O2-C3-C4-N5 -100°; C4-N5-O6-H25 -178°; C3-C4-C7-O8 -36°; C4-C7-O8-C9 -77°; C4 on C7 equatorial; O8 on C7 axial; Br15 on C14 equatorial; Cl18 on C17 equatorial	0.084
4	C1-O2-C3-C4 80°; O2-C3-C4-N5 0°; C4-N5-O6-H25 -178°; C3-C4-C7-O8 146°; C4-C7-O8-C9 -65°; C4 on C7 equatorial; O8 on C7 axial; Br15 on C14 equatorial; Cl18 on C17 equatorial	0.125

**N[C@H]1CC[C@H](C(=O)O)C1=O**

conformer	shape	relative energy (eV)
1	H11-N1-C2-C3 -161°; C4-C5-C6-O7 19°; C5-C6-O8-H19 11°; hydrogen bond O8-H···O10 1.89 Å	0.000
2	H11-N1-C2-C3 -58°; C4-C5-C6-O7 19°; C5-C6-O8-H19 11°; hydrogen bond O8-H···O10 1.89 Å	0.005
3	H11-N1-C2-C3 -174°; C4-C5-C6-O7 -33°; C5-C6-O8-H19 176°	0.024
4	H11-N1-C2-C3 90°; C4-C5-C6-O7 117°; C5-C6-O8-H19 -179°	0.052

**CCOC#C[C@]12SC[C@]1(O)[C@@H](Br)CO[C@@H]2Cl**

conformer	shape	relative energy (eV)
1	C1-C2-O3-C4 -65°; C8-C9-O10-H24 42°; C5 on C6 axial; S7 on C6 equatorial; C8 on C9 equatorial; O10 on C9 axial; Br12 on C11 equatorial; Cl16 on C15 equatorial	0.000
2	C1-C2-O3-C4 67°; C8-C9-O10-H24 42°; C5 on C6 axial; S7 on C6 equatorial; C8 on C9 equatorial; O10 on C9 axial; Br12 on C11 equatorial; Cl16 on C15 equatorial	0.003
3	C1-C2-O3-C4 -67°; C8-C9-O10-H24 42°; C5 on C6 axial; S7 on C6 equatorial; C8 on C9 equatorial; O10 on C9 axial; Br12 on C11 equatorial; Cl16 on C15 equatorial	0.009
4	C1-C2-O3-C4 179°; C8-C9-O10-H24 43°; C5 on C6 axial; S7 on C6 equatorial; C8 on C9 equatorial; O10 on C9 axial; Br12 on C11 equatorial; Cl16 on C15 equatorial	0.031
5	C1-C2-O3-C4 -67°; C8-C9-O10-H24 -82°; C5 on C6 axial; S7 on C6 equatorial; C8 on C9 equatorial; O10 on C9 axial; Br12 on C11 equatorial; Cl16 on C15 equatorial	0.093